## Geometry of O=C(N[C@H]1C[C@H]2CNCN[C@@H]2C1)[C@H]1CCCNC1, C13H24N4O, calculated (isolated molecules, Å, at the energy minimum)

Rotational constants (GHz): 1.231, 0.149, 0.145

42
O=C(N[C@H]1C[C@H]2CNCN[C@@H]2C1)[C@H]1CCCNC1 C13H24N4O
H 6.07 -1.49 -1.83
H -4.23 -1.23 1.35
H -3.34 1.16 1.76
C -1.66 1.76 0.56
H -1.50 2.69 1.11
H -1.05 -1.51 0.60
H 4.14 -0.29 1.21
O 1.60 -0.70 1.71
C 3.99 0.29 0.29
H 3.87 -1.36 -2.60
N 4.02 -1.84 -1.72
H -4.90 -0.52 -1.39
C 2.88 -1.65 -0.84
H 5.07 0.75 -1.52
N -4.00 -1.11 0.37
C -2.83 -0.26 0.25
C -1.59 -0.67 1.03
H 2.48 0.43 -1.23
C -4.21 1.77 -0.10
H -6.03 -1.05 -0.14
H -1.47 1.98 -0.50
N -5.40 0.93 -0.00
H -3.93 1.84 -1.15
H -0.39 0.81 2.06
H 1.98 -1.99 -1.36
H -5.79 0.99 0.93
H -2.58 -0.23 -0.82
H 3.89 1.33 0.59
C -3.06 1.18 0.70
C -5.12 -0.47 -0.32
C 5.26 -1.36 -1.11
H 0.45 0.96 -0.70
H 6.11 0.38 -0.14
H -1.87 -0.94 2.05
H -4.47 2.78 0.23
C 5.18 0.09 -0.64
H 3.01 -2.28 0.04
C -0.73 0.63 1.05
N 0.45 0.54 0.21
H 5.48 -2.00 -0.26
C 1.55 -0.15 0.62
C 2.70 -0.20 -0.36